Calculated bond strengths (gas phase, 298.15 K, some bonds left out, ±1.9 kJ/mol)

NCNC(=O)O:

bond: radicals formed, bond dissociation enthalpy (kJ/mol)
- C-N: amino radical ([NH2]) + [CH2]NC(=O)O, 350.6
- C-N: [CH2]N + [NH]C(=O)O, 392.1
- C-H: N[CH]NC(=O)O + hydrogen atom ([H]), 395.0
- C-N: [NH]CN + O=[C]O, 426.9
- N-H: [NH]CNC(=O)O + hydrogen atom ([H]), 428.3
- C-O: NCN[C]=O + hydroxyl radical ([OH]), 457.8
- N-H: NC[N]C(=O)O + hydrogen atom ([H]), 458.1
- O-H: NCNC([O])=O + hydrogen atom ([H]), 463.0

O=C(O)CNC(=O)O:

- C-H: O=C(O)[CH]NC(=O)O + hydrogen atom ([H]), 352.4
- C-C: O=[C]O + [CH2]NC(=O)O, 361.0
- C-N: [CH2]C(=O)O + [NH]C(=O)O, 387.5
- C-N: [NH]CC(=O)O + O=[C]O, 424.1
- C-O: O=[C]NCC(=O)O + hydroxyl radical ([OH]), 458.4
- C-O: O=[C]CNC(=O)O + hydroxyl radical ([OH]), 461.5
- N-H: O=C(O)C[N]C(=O)O + hydrogen atom ([H]), 462.8
- O-H: [O]C(=O)NCC(=O)O + hydrogen atom ([H]), 463.7
- O-H: [O]C(=O)CNC(=O)O + hydrogen atom ([H]), 466.7

O=C(O)N(CF)B(O)O:

- C-H: O=C(O)N([CH]F)B(O)O + hydrogen atom ([H]), 424.1
- C-N: O=C(O)[N]B(O)O + [CH2]F, 443.7
- C-N: O=[C]O + OB(O)[N]CF, 460.1
- C-O: O=[C]N(CF)B(O)O + hydroxyl radical ([OH]), 463.5
- C-F: [CH2]N(B(O)O)C(=O)O + fluorine atom ([F]), 463.6
- O-H: [O]C(=O)N(CF)B(O)O + hydrogen atom ([H]), 467.9
- O-H: [O]B(O)N(CF)C(=O)O + hydrogen atom ([H]), 508.2
- B-N: O=C(O)[N]CF + O[B]O, 565.8
- B-O: O=C(O)N([B]O)CF + hydroxyl radical ([OH]), 641.0

O=C(O)N(CO)[N+](=O)[O-]:

- N-N: O=C(O)[N]CO + O=[N+][O-], 191.8
- C-N: O=[C]O + O=[N+]([O-])[N]CO, 383.8
- C-O: [CH2]N(C(=O)O)[N+](=O)[O-] + hydroxyl radical ([OH]), 391.3
- C-N: O=C(O)[N][N+](=O)[O-] + [CH2]O, 398.2
- C-H: O=C(O)N([CH]O)[N+](=O)[O-] + hydrogen atom ([H]), 401.9
- O-H: [O]CN(C(=O)O)[N+](=O)[O-] + hydrogen atom ([H]), 451.9
- C-O: O=[C]N(CO)[N+](=O)[O-] + hydroxyl radical ([OH]), 453.3
- O-H: [O]C(=O)N(CO)[N+](=O)[O-] + hydrogen atom ([H]), 469.0

O=C(O)N(F)[SiH3]:

- F-N: O=C(O)[N][SiH3] + fluorine atom ([F]), 288.9
- C-N: O=[C]O + F[N][SiH3], 378.6
- N-Si: O=C(O)[N]F + [SiH3], 382.5
- Si-H: O=C(O)N(F)[SiH2] + hydrogen atom ([H]), 385.4
- O-H: [O]C(=O)N(F)[SiH3] + hydrogen atom ([H]), 465.3

O=C(O)N(O)B(O)O:

- N-O: O=C(O)[N]B(O)O + hydroxyl radical ([OH]), 305.5
- O-H: [O]N(B(O)O)C(=O)O + hydrogen atom ([H]), 332.8
- C-N: O=[C]O + O[N]B(O)O, 387.1
- C-O: O=[C]N(O)B(O)O + hydroxyl radical ([OH]), 460.3
- B-N: O=C(O)[N]O + O[B]O, 460.5
- O-H: [O]C(=O)N(O)B(O)O + hydrogen atom ([H]), 471.3
- O-H: [O]B(O)N(O)C(=O)O + hydrogen atom ([H]), 511.4
- B-O: O=C(O)N(O)[B]O + hydroxyl radical ([OH]), 636.4

O=C(O)N(O)S:

- N-O: O=C(O)[N]S + hydroxyl radical ([OH]), 187.8
- N-S: O=C(O)[N]O + sulfanyl radical ([SH]), 193.0
- C-N: O=[C]O + O[N]S, 289.3
- S-H: O=C(O)N(O)[S] + hydrogen atom ([H]), 290.5
- O-H: [O]N(S)C(=O)O + hydrogen atom ([H]), 312.7
- C-O: O=[C]N(O)S + hydroxyl radical ([OH]), 453.9